Relaxed molecules, calculated positions (Å). Atoms in no particular order

{"atoms": ["H", "C", "C", "C", "O", "O", "H", "H", "O", "H", "C", "C", "H", "H", "H", "H", "C", "H", "C", "H", "O", "H", "C", "H"],
 "positions": [[3.49, -0.73, 2.05], [2.61, -0.1, 2.11], [-0.97, -0.63, -0.52], [1.12, 1.18, -2.92], [0.14, 0.02, -1.13], [1.54, -0.88, 1.57], [-2.25, -0.11, 2.2], [-2.84, -1.47, 1.21], [0.18, 0.84, 2.04], [-0.45, -2.16, 1.04], [-0.7, -1.11, 0.92], [-2.14, 0.23, -0.02], [-1.79, 1.24, 0.2], [-3.03, 0.26, -0.64], [0.92, 1.53, -3.92], [2.4, 0.16, 3.15], [-0.08, 0.47, -2.38], [-1.31, -1.45, -1.16], [-2.14, -0.64, 1.26], [2.75, 0.81, 1.53], [-1.12, 0.3, -2.96], [1.97, 0.5, -2.93], [0.35, -0.26, 1.58], [1.37, 2.01, -2.27]]}

SMILES: COC(=O)[C@H]1CC[C@H]1OC(C)=O

---

{"atoms": ["C", "C", "C", "H", "O", "F", "F", "H", "H", "H", "C", "H", "C", "H", "H", "H", "C", "H", "N", "H", "C", "F", "C", "C", "N", "C", "H"],
 "positions": [[0.2, 0.55, 0.24], [-3.17, 1.0, -2.36], [1.36, 0.36, 1.14], [-3.12, 1.28, 0.34], [2.35, 2.09, 0.16], [-3.26, -0.01, -3.24], [-4.33, 1.06, -1.71], [0.5, -0.59, 2.85], [2.0, -3.21, -0.01], [1.1, -2.89, 2.24], [-1.05, 0.87, 0.77], [-0.66, 0.33, -3.03], [1.32, -0.76, 2.14], [3.05, -2.29, 0.84], [1.3, 0.08, -1.54], [0.13, -2.13, 0.99], [-2.0, 0.82, -1.43], [3.19, 2.54, 0.29], [2.12, -2.31, 0.43], [-1.16, 1.02, 1.83], [-0.76, 0.49, -1.97], [-3.06, 2.12, -3.08], [0.33, 0.35, -1.14], [-2.15, 1.02, -0.07], [2.42, 1.07, 1.13], [1.11, -2.11, 1.47], [2.25, -0.75, 2.7]]}

SMILES: NCC/C(=N/O)c1ccc(C(F)(F)F)cc1

---

{"atoms": ["H", "H", "O", "O", "C", "C", "C", "H", "H", "O", "C", "H", "H", "C", "H", "C", "C", "H", "H", "H"],
 "positions": [[4.86, 1.04, -0.57], [-1.47, -0.45, -1.47], [1.95, 0.2, 1.51], [2.86, 0.98, -0.39], [0.51, 0.99, -0.25], [-0.63, 0.24, 0.34], [4.14, 0.74, 0.19], [-0.71, 0.24, 1.42], [4.27, 1.33, 1.09], [-3.04, -2.37, -0.41], [-2.68, -1.12, 0.21], [4.26, -0.32, 0.43], [-4.87, -1.38, 0.04], [-1.54, -0.41, -0.38], [0.37, 2.07, -0.12], [1.82, 0.66, 0.41], [-3.95, -1.27, -0.52], [-4.03, -0.84, -1.51], [-2.72, -1.15, 1.3], [0.59, 0.82, -1.32]]}

SMILES: COC(=O)C/C=C/[C@H]1CO1